**Conformers, calculated (gas phase, atoms numbered as in the SMILES, hydrogens last, machine-learned potential, ±0.004 eV)**

**COCCC(=C=O)P(C)C**

conformer: shape, relative energy (eV)
- 1: C1-O2-C3-C4 173°; O2-C3-C4-C5 -59°; C3-C4-C5-C6 35°; C4-C5-P8-C9 -127°, 0.000
- 2: C1-O2-C3-C4 175°; O2-C3-C4-C5 -66°; C3-C4-C5-C6 85°; C4-C5-P8-C9 122°, 0.020
- 3: C1-O2-C3-C4 -177°; O2-C3-C4-C5 63°; C3-C4-C5-C6 98°; C4-C5-P8-C9 107°, 0.021
- 4: C1-O2-C3-C4 -179°; O2-C3-C4-C5 176°; C3-C4-C5-C6 104°; C4-C5-P8-C9 120°, 0.031

**COC(=O)/C=C(/O)C[Si](C)(C)C**

- 1: C1-O2-C3-O4 0°; O2-C3-C5-C6 178°; C5-C6-O7-H17 0°; C5-C6-C8-Si9 93°; C6-C8-Si9-C10 64°, 0.000
- 2: C1-O2-C3-O4 0°; O2-C3-C5-C6 178°; C5-C6-O7-H17 -179°; C5-C6-C8-Si9 94°; C6-C8-Si9-C10 -57°, 0.040

**NC(=O)[C@@H]1C[C@H]2CCC[C@@H]1C2**

- 1: H12-N1-C2-O3 7°; N1-C2-C4-C5 -151°; C5 on C6 axial; C4 on C10 axial, 0.000
- 2: H12-N1-C2-O3 -180°; N1-C2-C4-C5 39°; C5 on C6 axial; C4 on C10 axial, 0.108
- 3: H12-N1-C2-O3 5°; N1-C2-C4-C5 -148°, 0.255
- 4: H12-N1-C2-O3 -5°; N1-C2-C4-C5 -92°, 0.269
- 5: H12-N1-C2-O3 4°; N1-C2-C4-C5 85°, 0.337

**C1CC(CSCC2CCC2)C1**

- 1: C2-C3-C4-S5 172°; C3-C4-S5-C6 78°; C4-S5-C6-C7 78°; S5-C6-C7-C8 68°, 0.000
- 2: C2-C3-C4-S5 -173°; C3-C4-S5-C6 180°; C4-S5-C6-C7 -70°; S5-C6-C7-C8 -169°, 0.004
- 3: C2-C3-C4-S5 171°; C3-C4-S5-C6 72°; C4-S5-C6-C7 175°; S5-C6-C7-C8 -172°, 0.005
- 4: C2-C3-C4-S5 -171°; C3-C4-S5-C6 -96°; C4-S5-C6-C7 63°; S5-C6-C7-C8 61°, 0.011
- 5: C2-C3-C4-S5 -174°; C3-C4-S5-C6 -179°; C4-S5-C6-C7 179°; S5-C6-C7-C8 69°, 0.020

**CN(C)c1cc(Br)c(C(=O)O)s1**

- 1: C1-N2-C4-C5 -161°; C6-C8-C9-O10 -1°; C8-C9-O11-H20 -180°, 0.000
- 2: C1-N2-C4-C5 -161°; C6-C8-C9-O10 179°; C8-C9-O11-H20 180°, 0.002
- 3: C1-N2-C4-C5 -162°; C6-C8-C9-O10 179°; C8-C9-O11-H20 0°, 0.068
- 4: C1-N2-C4-C5 -159°; C6-C8-C9-O10 19°; C8-C9-O11-H20 12°, 0.287

**Nc1ccc(CC(=O)S)cc1**

- 1: H12-N1-C2-C3 -27°; C4-C5-C6-C7 107°; C5-C6-C7-O8 90°; C6-C7-S9-H18 176°, 0.000
- 2: H12-N1-C2-C3 157°; C4-C5-C6-C7 105°; C5-C6-C7-O8 92°; C6-C7-S9-H18 176°, 0.003
- 3: H12-N1-C2-C3 157°; C4-C5-C6-C7 114°; C5-C6-C7-O8 135°; C6-C7-S9-H18 8°, 0.011
- 4: H12-N1-C2-C3 -27°; C4-C5-C6-C7 89°; C5-C6-C7-O8 0°; C6-C7-S9-H18 -180°, 0.039
- 5: H12-N1-C2-C3 -27°; C4-C5-C6-C7 89°; C5-C6-C7-O8 0°; C6-C7-S9-H18 0°, 0.072